**Enthalpies of isomers (calculated, gas phase, 298.15 K)**

C14H19BrN2O2 (±0.013 eV)

isomer: enthalpy above the lowest of these (eV)
- CN[C@@]1(CCO)c2c3c(cc(Br)c2[C@@H]1N)CCOC3: 0.042
- CN[C@@]1(CCO)c2c3c(cc(Br)c2[C@H]1N)CCOC3: 0.000

C9H13N3 (±0.01 eV)

- c1[nH]nc2c1[C@@H]1CCCC[C@H]1N2: 0.070
- c1[nH]nc2c1[C@@H]1CCCC[C@@H]1N2: 0.000

C13H19N3OS2 (±0.04 eV)

- N[C@@H]1CCCSC[C@@H](Sc2ccncc2)[C@H]1/C=N\O: 2.428
- CC(=O)c1snnc1[C@@H](C)[C@@H]1CC[C@@H]2CNC[C@H]2S1: 1.249
- O=C(NCCCc1cnsc1)[C@@H]1C[C@@H]2CCN[C@@H]2S1: 0.000

C8H8N4 (±0.02 eV)

- C#C[C@@H]1NCNc2cncnc21: 2.381
- CNc1cc2cnccc2nn1: 1.235
- c1nc2c(c3n[nH]nc13)CCC2: 0.975
- CNc1ncnc2cnccc12: 0.000

C11H14N3O2P (±0.03 eV)

- CP(C)c1[nH]cc2cccc(NO/C=N\O)c12: 0.663
- CP(C)[C@@](N)(C#N)Cc1ccc([N+](=O)[O-])cc1: 0.000

C9H8N2O (±0.01 eV)

- N#C[C@@H]1N[C@@H]1Oc1ccccc1: 0.018
- N#C[C@@H]1N[C@H]1Oc1ccccc1: 0.000

C4H7FO3 (±0.016 eV)

- O=CCOCOCF: 1.359
- OC(O)(F)C[C@@H]1CO1: 0.729
- COC(=O)COCF: 0.527
- O=C(CO)C[C@@H](O)F: 0.181
- O=C(CCF)OCO: 0.000

C6H10FNO2 (±0.02 eV)

- CN(C)CC(=O)C(=O)CF: 1.452
- CC(=O)O/C=C/N(C)CF: 0.807
- NC/C(O)=C/C(=O)CCF: 0.425
- CN(/C=C/C(=O)O)CCF: 0.336
- CC(=O)CC(=O)N(C)CF: 0.000